## Geometry, computed (gas phase, Å, at the energy minimum)

49
C16H30N2O
H 0.9241 0.1481 3.2779
H 1.9021 1.0974 -0.3475
H 2.2183 1.2130 -2.0766
C -1.6324 -0.1340 -0.0179
H 1.0904 0.1609 -4.0569
H -2.0938 2.1942 1.3264
C 3.0013 -0.9725 0.8719
C -0.9138 0.7229 4.2339
C -0.6198 -0.3230 -1.1615
H 0.0408 -1.7959 -3.4374
H -1.3052 1.7202 -3.0009
H -0.2306 1.7994 -0.8577
H -1.4018 -1.3118 -4.2918
C 0.0147 0.3205 -3.9704
C 2.9185 -1.3690 -0.5959
H 3.7906 -1.5315 1.3726
C -0.0377 -0.3099 3.5333
H 0.2256 -2.1872 -0.9435
H -2.2165 -0.2783 -2.4179
C -1.0095 0.3245 1.3061
C -0.6852 -0.9902 -3.5376
H 3.2262 0.0864 0.9942
H -0.0542 0.8099 1.0740
H -0.3327 0.6283 -4.9566
C 1.7294 -0.7924 -1.3602
N -1.4137 -0.8830 -2.2739
C 1.5944 0.7281 -1.3248
C -1.2582 1.8704 3.2908
C -1.8954 1.3587 2.0033
H 0.3199 2.3241 -3.2240
H -0.3408 2.4138 3.0413
H -0.0875 -1.5670 1.7645
H 3.8330 -1.0744 -1.1172
H 2.0615 -1.1787 1.3801
N 0.4583 -1.2172 -0.7830
C -0.2509 1.4323 -2.9604
C -0.7089 -0.8268 2.2652
O -2.3656 -1.3295 0.1923
H -2.8620 0.8959 2.2282
H -2.4615 -1.7293 -0.6808
H -1.9228 2.5825 3.7832
H -1.8389 0.2397 4.5625
H -0.4185 1.1044 5.1286
H -1.6454 -1.3234 2.5256
H 2.8648 -2.4585 -0.6709
H 1.8390 -1.1142 -2.4056
H -2.3252 0.6544 -0.3575
H 0.1783 -1.1412 4.2067
C 0.0976 1.0091 -1.5344

Structure: CC[C@@H]1C[C@H]2CCCN[C@@]2([C@@H](O)C2CCCCC2)N1

31
C10H17ClFNO
H -0.0180 1.9950 2.0561
H 2.3292 1.9468 -2.1028
C -1.2823 -2.2264 -0.5056
H 2.0455 1.1526 1.9314
C -2.4792 -2.5449 0.3794
H -2.6787 -3.6150 0.4025
H -1.9002 -0.2195 -0.8719
H -0.3408 -0.1359 -2.6085
H -2.3746 0.5919 1.5653
O -0.9071 1.7078 2.3248
N 1.5871 1.4332 1.0755
Cl 1.9870 -1.1852 0.6135
H 0.7631 -1.2589 -1.8073
H -3.3764 -2.0442 0.0137
H 3.5904 1.7792 0.4114
C 2.5712 1.9668 0.0780
C 0.9213 0.3444 0.4453
H -0.4889 -0.8589 1.5651
H 2.4293 3.0425 -0.0044
C 0.1085 -0.4005 -1.6533
H -2.3144 -2.2216 1.4079
C 0.8590 0.7482 -1.0085
H 2.9565 0.4327 -1.4366
H 0.1900 1.6137 -1.0058
C -0.4978 -0.1158 0.7686
C -1.4120 1.0044 1.2655
C -0.9804 -0.7354 -0.5885
H -1.4726 -2.5929 -1.5174
C 2.2660 1.2560 -1.2659
F -1.6864 1.8898 0.2173
H -0.3941 -2.7498 -0.1451

Structure: CC[C@@H]1C[C@@H]2CCN[C@@]2(Cl)[C@H]1[C@@H](O)F